## Calculated tautomeric equilibria (isolated molecules, 298.15 K, from a machine-learned potential, ±0.018 eV)

tautomer A: tautomer B; ΔH (A to B) (eV); ΔG (A to B) (eV); B at equilibrium (%)
C1COc2[nH]nnc2C1: C1COc2n[nH]nc2C1; -0.214; -0.213; >99
C1COc2nn[nH]c2C1: C1COc2n[nH]nc2C1; -0.229; -0.229; >99
C1Cc2n[nH]nc2CN1: C1Cc2[nH]nnc2CN1; 0.177; 0.174; <1
C1Cc2nn[nH]c2CN1: C1Cc2[nH]nnc2CN1; -0.010; -0.010; 60